# Geometry (calculated, isolated molecules, Å, at the energy minimum)

## C[C@@]1(C=O)CC[C@H]2[C@@H](B(O)O)N([Si](C)(C)C)[C@@H](Br)C[C@]2(Br)SCO1, C14H26BBr2NO4SSi

50
C[C@@]1(C=O)CC[C@H]2[C@@H](B(O)O)N([Si](C)(C)C)[C@@H](Br)C[C@]2(Br)SCO1
C -1.73 1.45 -4.17
C -2.55 0.56 -3.24
C -3.47 -0.27 -4.14
O -3.10 -1.22 -4.78
C -1.71 -0.40 -2.40
C -0.44 0.16 -1.72
C -0.44 0.07 -0.20
C 0.98 -0.16 0.36
B 2.15 0.85 -0.08
O 2.92 1.61 0.74
O 2.50 0.79 -1.40
N 0.91 -0.42 1.82
Si 1.96 -1.70 2.47
C 1.33 -3.32 1.80
C 1.81 -1.65 4.32
C 3.70 -1.41 1.92
C 0.15 0.36 2.61
Br 1.29 2.10 3.48
C -1.12 0.96 2.04
C -1.13 1.23 0.54
Br -0.18 2.92 0.17
S -2.90 1.42 0.17
C -3.01 2.17 -1.49
O -3.49 1.33 -2.49
H -1.13 2.17 -3.61
H -1.05 0.83 -4.76
H -2.38 2.00 -4.84
H -4.51 0.10 -4.17
H -2.37 -0.86 -1.66
H -1.41 -1.19 -3.09
H -0.23 1.19 -2.02
H 0.42 -0.40 -2.08
H -1.02 -0.81 0.09
H 1.29 -1.10 -0.09
H 2.56 1.75 1.63
H 3.22 1.39 -1.59
H 1.96 -4.14 2.15
H 1.36 -3.35 0.70
H 0.31 -3.51 2.12
H 0.82 -1.93 4.67
H 2.06 -0.67 4.72
H 2.52 -2.37 4.75
H 4.09 -0.46 2.29
H 4.34 -2.21 2.30
H 3.80 -1.41 0.83
H -0.01 -0.05 3.60
H -1.89 0.20 2.22
H -1.41 1.85 2.59
H -2.04 2.63 -1.72
H -3.75 2.96 -1.38

Rotational constants (GHz): 0.243, 0.105, 0.091

## OCCC1CCCCCC1, C9H18O

28
OCCC1CCCCCC1
O 3.23 -0.13 -0.93
C 2.34 -0.56 -1.95
C 1.09 0.29 -1.85
C 0.37 0.22 -0.51
C 0.03 -1.24 -0.16
C -1.05 -1.46 0.90
C -1.01 -0.52 2.10
C -1.79 0.78 1.87
C -1.17 1.74 0.87
C -0.85 1.16 -0.51
H 4.04 -0.65 -1.00
H 2.79 -0.43 -2.93
H 2.09 -1.62 -1.82
H 1.36 1.33 -2.06
H 0.40 -0.03 -2.65
H 1.06 0.59 0.25
H 0.95 -1.73 0.17
H -0.29 -1.75 -1.08
H -2.04 -1.37 0.44
H -0.98 -2.49 1.24
H -1.45 -1.03 2.96
H 0.03 -0.30 2.38
H -2.79 0.51 1.53
H -1.91 1.30 2.82
H -0.24 2.15 1.28
H -1.85 2.59 0.74
H -0.63 1.99 -1.18
H -1.72 0.65 -0.93

Rotational constants (GHz): 2.239, 0.759, 0.676